Calculated bond strengths (gas phase, 298.15 K, ±0.02 eV)

C=CC=CC=CC1CO1

bond: radicals formed, bond dissociation enthalpy (eV)
- C-H: C=CC=CC=C[C]1CO1 + hydrogen atom ([H]), 3.694
- C-H: C=[C]C=CC=CC1CO1 + hydrogen atom ([H]), 4.185
- C-H: C=CC=C[C]=CC1CO1 + hydrogen atom ([H]), 4.275
- C-H: C=CC=CC=CC1[CH]O1 + hydrogen atom ([H]), 4.468
- C-H: C=CC=[C]C=CC1CO1 + hydrogen atom ([H]), 4.475
- C-C: [CH]=CC=CC=C + [CH]1CO1, 4.735
- C-H: C=C[C]=CC=CC1CO1 + hydrogen atom ([H]), 4.791
- C-H: C=CC=CC=[C]C1CO1 + hydrogen atom ([H]), 4.805
- C-H: [CH]=CC=CC=CC1CO1 + hydrogen atom ([H]), 4.883
- C-C: vinyl radical ([CH]=C) + [CH]=CC=CC1CO1, 5.134
- C-C: [CH]=CC=C + [CH]=CC1CO1, 5.187

C=CC=CC=CC=C

- C-H: C=[C]C=CC=CC=C + hydrogen atom ([H]), 4.045
- C-H: C=CC=[C]C=CC=C + hydrogen atom ([H]), 4.314
- C-H: C=C[C]=CC=CC=C + hydrogen atom ([H]), 4.509
- C-H: [CH]=CC=CC=CC=C + hydrogen atom ([H]), 4.850
- C-C: vinyl radical ([CH]=C) + [CH]=CC=CC=C, 5.108
- C-C: [CH]=CC=C + [CH]=CC=C, 5.198

C=CC=CC=CC=O

- C-H: C=CC=CC=C[C]=O + hydrogen atom ([H]), 3.919
- C-H: C=[C]C=CC=CC=O + hydrogen atom ([H]), 4.136
- C-C: [CH]=CC=CC=C + formyl radical ([CH]=O), 4.303
- C-H: C=CC=C[C]=CC=O + hydrogen atom ([H]), 4.361
- C-H: C=CC=[C]C=CC=O + hydrogen atom ([H]), 4.388
- C-H: C=C[C]=CC=CC=O + hydrogen atom ([H]), 4.507
- C-H: [CH]=CC=CC=CC=O + hydrogen atom ([H]), 4.857
- C-H: C=CC=CC=[C]C=O + hydrogen atom ([H]), 4.920
- C-C: vinyl radical ([CH]=C) + [CH]=CC=CC=O, 5.124
- C-C: [CH]=CC=C + [CH]=CC=O, 5.219